Computed electron affinities of radicals (isolated molecules, 298.15 K, machine-learned potential, ±2 kJ/mol)

| radical | anion | electron affinity (kJ/mol) |
| --- | --- | --- |
| [CH2]C(=O)ON=CCOC | [CH2-]C(=O)ON=CCOC | 195.9 |
| COC1CC(C[O])CO1 | COC1CC(C[O-])CO1 | 205.0 |
| [O]C(=O)C1CCCSC1 | O=C([O-])C1CCCSC1 | 348.9 |
| O=C(O)[C]1CCCSC1 | O=C(O)[C-]1CCCSC1 | 175.4 |